## Enthalpies of homolysis (computed, isolated molecules, 298.15 K, from a machine-learned potential, ±0.5 kcal/mol)

### CCCC(=O)CC=O

bond: radicals formed, enthalpy of homolysis (kcal/mol)
- C-H: [CH2]CCC(=O)CC=O + [H], 101.4
- C-H: C[CH]CC(=O)CC=O + [H], 98.6
- C-H: CC[CH]C(=O)CC=O + [H], 91.2
- C-H: CCCC(=O)[CH]C=O + [H], 89.7
- C-C: [CH3] + [CH2]CC(=O)CC=O, 89.5
- C-H: CCCC(=O)C[C]=O + [H], 89.1
- C-C: [CH2]CC + O=[C]CC=O, 84.7
- C-C: [CH2]C + [CH2]C(=O)CC=O, 83.2
- C-C: [CH2]C(=O)CCC + [CH]=O, 76.3
- C-C: CCC[C]=O + [CH2]C=O, 75.1

### CCCC(=O)CCN

- C-H: [CH2]CCC(=O)CCN + [H], 101.6
- N-H: CCCC(=O)CC[NH] + [H], 100.9
- C-H: C[CH]CC(=O)CCN + [H], 98.9
- C-H: CCCC(=O)[CH]CN + [H], 94.6
- C-H: CCCC(=O)C[CH]N + [H], 92.1
- C-H: CC[CH]C(=O)CCN + [H], 92.1
- C-C: [CH3] + [CH2]CC(=O)CCN, 89.5
- C-N: [CH2]CC(=O)CCC + [NH2], 86.9
- C-C: CCC[C]=O + [CH2]CN, 85.5
- C-C: [CH2]CC + NCC[C]=O, 84.5
- C-C: [CH2]C + [CH2]C(=O)CCN, 83.5
- C-C: [CH2]C(=O)CCC + [CH2]N, 78.3

### CCCC(=O)CN=[N+]=[N-]

- C-H: [CH2]CCC(=O)CN=[N+]=[N-] + [H], 101.7
- C-H: C[CH]CC(=O)CN=[N+]=[N-] + [H], 98.8
- C-H: CC[CH]C(=O)CN=[N+]=[N-] + [H], 91.8
- C-C: [CH3] + [CH2]CC(=O)CN=[N+]=[N-], 89.9
- C-C: [CH2]CC + [N-]=[N+]=NC[C]=O, 84.6
- C-C: [CH2]C + [CH2]C(=O)CN=[N+]=[N-], 83.9
- C-H: CCCC(=O)[CH]N=[N+]=[N-] + [H], 80.5
- C-C: CCC[C]=O + [CH2]N=[N+]=[N-], 73.7
- C-N: [CH2]C(=O)CCC + [N]=[N+]=[N-], 64.9

### CCCC(=O)COC

- C-H: [CH2]CCC(=O)COC + [H], 101.4
- C-H: C[CH]CC(=O)COC + [H], 98.8
- C-H: [CH2]OCC(=O)CCC + [H], 96.8
- C-H: CC[CH]C(=O)COC + [H], 91.1
- C-C: [CH3] + [CH2]CC(=O)COC, 89.3
- C-H: CCCC(=O)[CH]OC + [H], 84.3
- C-C: [CH2]CC + COC[C]=O, 84.0
- C-O: CCCC(=O)C[O] + [CH3], 82.9
- C-C: [CH2]C + [CH2]C(=O)COC, 82.6
- C-C: CCC[C]=O + [CH2]OC, 78.9
- C-O: [CH2]C(=O)CCC + C[O], 78.4